**Conformers, calculated (isolated molecules, atoms numbered as in the SMILES, hydrogens last, machine-learned potential, ±0.1 kcal/mol)**

COCC[Si](C)(C)[C@@]1(Cl)CCCSC[C@H](C=O)C1:

conformer	shape	energy above the lowest (kcal/mol)
1	C1-O2-C3-C4 178°; O2-C3-C4-Si5 -54°; C3-C4-Si5-C6 87°; C4-Si5-C8-Cl9 60°; C14-C15-C16-O17 7°	0.00
2	C1-O2-C3-C4 -180°; O2-C3-C4-Si5 178°; C3-C4-Si5-C6 -175°; C4-Si5-C8-Cl9 171°; C14-C15-C16-O17 -1°	1.50
3	C1-O2-C3-C4 180°; O2-C3-C4-Si5 178°; C3-C4-Si5-C6 58°; C4-Si5-C8-Cl9 57°; C14-C15-C16-O17 -145°	2.45
4	C1-O2-C3-C4 -177°; O2-C3-C4-Si5 66°; C3-C4-Si5-C6 -12°; C4-Si5-C8-Cl9 60°; C14-C15-C16-O17 165°	3.32
5	C1-O2-C3-C4 -179°; O2-C3-C4-Si5 -171°; C3-C4-Si5-C6 -180°; C4-Si5-C8-Cl9 69°; C14-C15-C16-O17 140°	3.67

COCCc1c2c(cc(C(C)(C)C)c1[Si](C)(C)C)NCC2:

conformer	shape	energy above the lowest (kcal/mol)
1	C1-O2-C3-C4 -179°; O2-C3-C4-C5 175°; C3-C4-C5-C6 80°; C8-C9-C10-C11 114°; C9-C14-Si15-C16 -131°	0.00
2	C1-O2-C3-C4 -76°; O2-C3-C4-C5 -172°; C3-C4-C5-C6 73°; C8-C9-C10-C11 -130°; C9-C14-Si15-C16 126°	1.51
3	C1-O2-C3-C4 -71°; O2-C3-C4-C5 -174°; C3-C4-C5-C6 -108°; C8-C9-C10-C11 146°; C9-C14-Si15-C16 85°	5.04